Bond strengths (computed, isolated molecules, 298.15 K, machine-learned potential, ±2 kJ/mol)

**O=C(OCC1CC1)c1cccc(C(F)(F)F)c1**

bond: radicals formed; bond dissociation enthalpy (kJ/mol)
C-F: O=C(OCC1CC1)c1cccc([C](F)F)c1 + [F] (fluorine atom); 499.5
C-H: O=C(OCC1CC1)c1[c]c(C(F)(F)F)ccc1 + [H] (hydrogen atom); 481.8
C-H: O=C(OCC1CC1)c1[c]ccc(C(F)(F)F)c1 + [H] (hydrogen atom); 478.2
C-H: O=C(OCC1CC1)c1cc[c]c(C(F)(F)F)c1 + [H] (hydrogen atom); 478.1
C-H: O=C(OCC1CC1)c1c[c]cc(C(F)(F)F)c1 + [H] (hydrogen atom); 475.2
C-C: O=C(OCC1CC1)c1c[c]ccc1 + F[C](F)F; 461.4
C-H: O=C(OCC1[CH]C1)c1cccc(C(F)(F)F)c1 + [H] (hydrogen atom); 457.1
C-H: O=C(OC[C]1CC1)c1cccc(C(F)(F)F)c1 + [H] (hydrogen atom); 449.7
C-C: O=[C]OCC1CC1 + FC(F)(F)c1c[c]ccc1; 449.4
C-O: O=[C]c1cccc(C(F)(F)F)c1 + [O]CC1CC1; 423.1
C-C: [CH2]OC(=O)c1cccc(C(F)(F)F)c1 + [CH]1CC1; 414.4
C-H: O=C(O[CH]C1CC1)c1cccc(C(F)(F)F)c1 + [H] (hydrogen atom); 401.6
C-O: [O]C(=O)c1cccc(C(F)(F)F)c1 + [CH2]C1CC1; 369.6

**FC(F)(F)CCCl**

C-F: [F] (fluorine atom) + F[C](F)CCCl; 532.7
C-H: FC(F)(F)[CH]CCl + [H] (hydrogen atom); 429.9
C-C: F[C](F)F + [CH2]CCl; 415.8
C-H: FC(F)(F)C[CH]Cl + [H] (hydrogen atom); 410.3
C-C: [CH2]C(F)(F)F + [CH2]Cl; 377.8
C-Cl: [CH2]CC(F)(F)F + [Cl] (chlorine atom); 350.2

**CC(C1CCCCC1)C1CCc2ccccc2C1OC(F)(F)F**

C-F: CC(C1CCCCC1)C1CCc2ccccc2C1O[C](F)F + [F] (fluorine atom); 528.9
C-H: CC(C1CCCCC1)C1CCc2cc[c]cc2C1OC(F)(F)F + [H] (hydrogen atom); 473.3
C-H: CC(C1CCCCC1)C1CCc2ccc[c]c2C1OC(F)(F)F + [H] (hydrogen atom); 471.5
C-H: CC(C1CCCCC1)C1CCc2c[c]ccc2C1OC(F)(F)F + [H] (hydrogen atom); 471.3
C-H: CC(C1CCCCC1)C1CCc2[c]cccc2C1OC(F)(F)F + [H] (hydrogen atom); 470.8
C-O: CC(C1CCCCC1)C1CCc2ccccc2C1[O] + F[C](F)F; 433.4
C-H: [CH2]C(C1CCCCC1)C1CCc2ccccc2C1OC(F)(F)F + [H] (hydrogen atom); 416.2
C-H: CC(C1C[CH]CCC1)C1CCc2ccccc2C1OC(F)(F)F + [H] (hydrogen atom); 414.7
C-H: CC(C1CC[CH]CC1)C1CCc2ccccc2C1OC(F)(F)F + [H] (hydrogen atom); 414.0
C-H: CC(C1[CH]CCCC1)C1CCc2ccccc2C1OC(F)(F)F + [H] (hydrogen atom); 411.1
C-H: CC(C1CCCCC1)C1[CH]Cc2ccccc2C1OC(F)(F)F + [H] (hydrogen atom); 405.3
C-H: C[C](C1CCCCC1)C1CCc2ccccc2C1OC(F)(F)F + [H] (hydrogen atom); 398.2
C-H: CC([C]1CCCCC1)C1CCc2ccccc2C1OC(F)(F)F + [H] (hydrogen atom); 395.2
C-H: CC([C]1CCc2ccccc2C1OC(F)(F)F)C1CCCCC1 + [H] (hydrogen atom); 393.8
C-C: [CH3] (methyl radical) + FC(F)(F)OC1c2ccccc2CCC1[CH]C1CCCCC1; 355.8
C-O: CC(C1[CH]c2ccccc2CC1)C1CCCCC1 + [O]C(F)(F)F; 354.0
C-H: CC(C1CCCCC1)C1CCc2ccccc2[C]1OC(F)(F)F + [H] (hydrogen atom); 353.3
C-H: CC(C1CCCCC1)C1C[CH]c2ccccc2C1OC(F)(F)F + [H] (hydrogen atom); 352.2
C-C: C[CH]C1CCCCC1 + FC(F)(F)OC1[CH]CCc2ccccc21; 349.8
C-C: C[CH]C1CCc2ccccc2C1OC(F)(F)F + [CH]1CCCCC1; 347.7

**[N-]=[N+]=CC=CCS**

C-H: [N-]=[N+]=CC=[C]CS + [H] (hydrogen atom); 457.5
C-C: [CH]=[N+]=[N-] + [CH]=CCS; 430.5
C-C: [CH]=CC=[N+]=[N-] + [CH2]S; 402.4
C-H: [N-]=[N+]=[C]C=CCS + [H] (hydrogen atom); 386.0
C-H: [N-]=[N+]=C[C]=CCS + [H] (hydrogen atom); 382.6
S-H: [N-]=[N+]=CC=CC[S] + [H] (hydrogen atom); 365.4
C-H: [N-]=[N+]=CC=C[CH]S + [H] (hydrogen atom); 321.1
C-S: [CH2]C=CC=[N+]=[N-] + [SH] (sulfanyl radical); 224.6

**C=C(C)COC(=O)OCCC**

C-H: [CH]=C(C)COC(=O)OCCC + [H] (hydrogen atom); 471.2
C-O: C=C(C)CO[C]=O + CCC[O]; 427.5
C-H: [CH2]CCOC(=O)OCC(=C)C + [H] (hydrogen atom); 426.6
C-O: C=C(C)C[O] + CCCO[C]=O; 426.2
C-C: C=[C]COC(=O)OCCC + [CH3] (methyl radical); 425.0
C-H: C=C(C)COC(=O)OC[CH]C + [H] (hydrogen atom); 416.5
C-H: C=C(C)COC(=O)O[CH]CC + [H] (hydrogen atom); 412.3
C-C: C=[C]C + [CH2]OC(=O)OCCC; 410.3
C-C: [CH2]COC(=O)OCC(=C)C + [CH3] (methyl radical); 380.5
C-O: C=C(C)COC([O])=O + [CH2]CC; 377.4
C-C: [CH2]OC(=O)OCC(=C)C + [CH2]C (ethyl radical); 375.6
C-H: [CH2]C(=C)COC(=O)OCCC + [H] (hydrogen atom); 374.2
C-H: C=C(C)[CH]OC(=O)OCCC + [H] (hydrogen atom); 356.2
C-O: [CH2]C(=C)C + CCCOC([O])=O; 316.8